Effects of one substituent (calculated, isolated molecules, 298.15 K, machine-learned potential, ±2 kJ/mol)

**Bond dissociation enthalpy**

substituent	molecule	product	bond dissociation enthalpy (kJ/mol)
methoxy	COc1ccc(CCl)cc1	COc1c[c]c(CCl)cc1 + [H]	472
amino	Nc1ccc(CCl)cc1	Nc1c[c]c(CCl)cc1 + [H]	472
methyl	Cc1ccc(CCl)cc1	Cc1c[c]c(CCl)cc1 + [H]	473
allyl	C=CCc1ccc(CCl)cc1	C=CCc1c[c]c(CCl)cc1 + [H]	473
hydroxymethyl	OCc1ccc(CCl)cc1	OCc1c[c]c(CCl)cc1 + [H]	473
acetoxy	CC(=O)Oc1ccc(CCl)cc1	CC(=O)Oc1c[c]c(CCl)cc1 + [H]	474
trifluoromethyl	FC(F)(F)c1ccc(CCl)cc1	FC(F)(F)c1c[c]c(CCl)cc1 + [H]	476
nitro	O=[N+]([O-])c1ccc(CCl)cc1	O=[N+]([O-])c1c[c]c(CCl)cc1 + [H]	477

substituent	molecule	product	bond dissociation enthalpy (kJ/mol)
isopropyl	CC(C)c1ccc[nH]1	CC(C)c1cc[c][nH]1 + [H]	499
dihydroxyboryl	OB(O)c1ccc[nH]1	OB(O)c1cc[c][nH]1 + [H]	499
cyclopropyl	c1c[nH]c(C2CC2)c1	[c]1ccc(C2CC2)[nH]1 + [H]	500
silyl	[SiH3]c1ccc[nH]1	[SiH3]c1cc[c][nH]1 + [H]	500
aminomethyl	NCc1ccc[nH]1	NCc1cc[c][nH]1 + [H]	500
formyl	O=Cc1ccc[nH]1	O=Cc1cc[c][nH]1 + [H]	500
benzyl	c1ccc(Cc2ccc[nH]2)cc1	[c]1ccc(Cc2ccccc2)[nH]1 + [H]	501
4-aminophenyl	Nc1ccc(-c2ccc[nH]2)cc1	Nc1ccc(-c2cc[c][nH]2)cc1 + [H]	501
4-fluorophenyl	Fc1ccc(-c2ccc[nH]2)cc1	Fc1ccc(-c2cc[c][nH]2)cc1 + [H]	501
4-(trifluoromethyl)phenyl	FC(F)(F)c1ccc(-c2ccc[nH]2)cc1	FC(F)(F)c1ccc(-c2cc[c][nH]2)cc1 + [H]	502
acetoxy	CC(=O)Oc1ccc[nH]1	CC(=O)Oc1cc[c][nH]1 + [H]	503
acetamido	CC(=O)Nc1ccc[nH]1	CC(=O)Nc1cc[c][nH]1 + [H]	503

**Proton affinity**

substituent	molecule	product	proton affinity (kJ/mol)
nitro	O=C(O)c1cc([N+](=O)[O-])[nH]n1	O=C(O)c1cc([N+](=O)[O-])[nH][nH+]1	818
trifluoromethyl	O=C(O)c1cc(C(F)(F)F)[nH]n1	O=C(O)c1cc(C(F)(F)F)[nH][nH+]1	841
formyl	O=Cc1cc(C(=O)O)n[nH]1	O=Cc1cc(C(=O)O)[nH+][nH]1	850
fluoro	O=C(O)c1cc(F)[nH]n1	O=C(O)c1cc(F)[nH][nH+]1	857
acetyl	CC(=O)c1cc(C(=O)O)n[nH]1	CC(=O)c1cc(C(=O)O)[nH+][nH]1	865
bromo	O=C(O)c1cc(Br)[nH]n1	O=C(O)c1cc(Br)[nH][nH+]1	865
methoxycarbonyl	COC(=O)c1cc(C(=O)O)n[nH]1	COC(=O)c1cc(C(=O)O)[nH+][nH]1	870
mercapto	O=C(O)c1cc(S)[nH]n1	O=C(O)c1cc(S)[nH][nH+]1	876
vinyl	C=Cc1cc(C(=O)O)n[nH]1	C=Cc1cc(C(=O)O)[nH+][nH]1	893
methoxy	COc1cc(C(=O)O)n[nH]1	COc1cc(C(=O)O)[nH+][nH]1	900
hydroxymethyl	O=C(O)c1cc(CO)[nH]n1	O=C(O)c1cc(CO)[nH][nH+]1	904
benzyl	O=C(O)c1cc(Cc2ccccc2)[nH]n1	O=C(O)c1cc(Cc2ccccc2)[nH][nH+]1	914